Bonds broken and formed (calculated, isolated molecules, 298.15 K, bond dissociation enthalpies in kJ/mol, from a machine-learned potential, ±2 kJ/mol)

CC(C)(C)c1cccc(CCBr)c1 + hydrogen fluoride (F) → FCBr + Cc1cccc(C(C)(C)C)c1; broken C-C in CC(C)(C)c1cccc(CCBr)c1 326.6, F-H in hydrogen fluoride (F) 570.3; formed C-F in FCBr 458.1, C-H in Cc1cccc(C(C)(C)C)c1 373.8; ΔH 896.9 - 831.9 = 65.0 kJ/mol

CC(C)(C)c1cccc(CCC(N)=O)c1 + chloromethane (CCl) → methane (C) + CC(C)(C)c1cc(Cl)cc(CCC(N)=O)c1; broken H-C in CC(C)(C)c1cccc(CCC(N)=O)c1 469.1, C-Cl in chloromethane (CCl) 349.7; formed H-C in methane (C) 438.0, C-Cl in CC(C)(C)c1cc(Cl)cc(CCC(N)=O)c1 405.0; ΔH 818.8 - 843.0 = -24.2 kJ/mol

CC(C)(C)c1cccc(CCCl)c1 + hydrogen fluoride (F) → CC(C)(C)c1cccc(CCF)c1 + hydrogen chloride (Cl); broken C-Cl in CC(C)(C)c1cccc(CCCl)c1 357.9, F-H in hydrogen fluoride (F) 570.3; formed C-F in CC(C)(C)c1cccc(CCF)c1 474.9, Cl-H in hydrogen chloride (Cl) 431.1; ΔH 928.2 - 906.0 = 22.2 kJ/mol

CC(C)(C)c1cccc(CCO)c1 + hydrogen fluoride (F) → fluoromethane (CF) + CC(C)c1cccc(CCO)c1; broken C-C in CC(C)(C)c1cccc(CCO)c1 318.0, F-H in hydrogen fluoride (F) 570.3; formed C-F in fluoromethane (CF) 461.5, C-H in CC(C)c1cccc(CCO)c1 363.7; ΔH 888.3 - 825.2 = 63.1 kJ/mol